Acidities (calculated, gas phase, 298.15 K, from a machine-learned potential, ±0.5 kcal/mol)

C=CCOC(=O)NCNC(C)=O

ion formed: atom | deprotonation enthalpy (kcal/mol)
- C=CCOC(=O)[N-]CNC(C)=O: N | 350.2
- C=CCOC(=O)NC[N-]C(C)=O: N | 350.8
- C=CCOC(=O)NCNC([CH2-])=O: C | 367.8

C=CCOC(=O)NCOC

- C=CCOC(=O)[N-]COC: N | 355.6

C=CCOC(=O)NCS

- C=CCOC(=O)NC[S-]: S | 343.6
- C=CCOC(=O)[N-]CS: N | 350.3

C=CCOC(=O)NCSC

- C=CCOC(=O)[N-]CSC: N | 352.8

C=CCOC(=O)NC[N+](=O)[O-]

- C=CCOC(=O)[N-]C[N+](=O)[O-]: N | 343.0
- C=CCOC(=O)N[CH-][N+](=O)[O-]: C | 346.3

CC(=O)CNC(=O)OCBr

- CC(=O)C[N-]C(=O)OCBr: N | 343.1
- CC(=O)[CH-]NC(=O)OCBr: C | 348.2
- [CH2-]C(=O)CNC(=O)OCBr: C | 349.8

CC(=O)CNC(=O)OCC(=O)O

- CC(=O)CNC(=O)OCC(=O)[O-]: O | 331.1
- CC(=O)C[N-]C(=O)OCC(=O)O: N | 340.6
- CC(=O)[CH-]NC(=O)OCC(=O)O: C | 342.9
- [CH2-]C(=O)CNC(=O)OCC(=O)O: C | 346.9
- CC(=O)CNC(=O)O[CH-]C(=O)O: C | 363.5

CC(=O)CNC(=O)OCC(C)(C)C

- CC(=O)C[N-]C(=O)OCC(C)(C)C: N | 351.0
- CC(=O)[CH-]NC(=O)OCC(C)(C)C: C | 354.2
- [CH2-]C(=O)CNC(=O)OCC(C)(C)C: C | 356.0

CC(=O)CNC(=O)OCC(C)C

- CC(=O)C[N-]C(=O)OCC(C)C: N | 351.5
- CC(=O)[CH-]NC(=O)OCC(C)C: C | 354.2
- [CH2-]C(=O)CNC(=O)OCC(C)C: C | 356.2

CC(=O)CNC(=O)OCC(F)(F)F

- CC(=O)C[N-]C(=O)OCC(F)(F)F: N | 344.0
- CC(=O)[CH-]NC(=O)OCC(F)(F)F: C | 349.4
- [CH2-]C(=O)CNC(=O)OCC(F)(F)F: C | 351.9

CC(=O)CNC(=O)OCCO

- CC(=O)C[N-]C(=O)OCCO: N | 347.5
- [CH2-]C(=O)CNC(=O)OCCO: C | 348.7
- CC(=O)[CH-]NC(=O)OCCO: C | 349.3
- CC(=O)CNC(=O)OCC[O-]: O | 371.0

CC(=O)CNC(=O)OCCc1ccccc1

- CC(=O)C[N-]C(=O)OCCc1ccccc1: N | 349.8
- CC(=O)[CH-]NC(=O)OCCc1ccccc1: C | 353.0
- [CH2-]C(=O)CNC(=O)OCCc1ccccc1: C | 355.4